Molecules in contact, calculated (gas phase, best geometry found, against the relaxed molecules far apart, ±0.1 kcal/mol):

pair: energy gained on contact (kcal/mol); closest contact
- C=CCC with CS: 2.8; H···H 2.53 Å